Relaxed molecules: calculated positions (Å); atoms in the order of the SMILES, hydrogens last

atom x y z
C1 -1.06 1.93 -1.24
C2 -1.38 0.64 -1.28
C3 -1.44 -0.24 -0.07
C4 -2.77 -0.99 0.05
C5 -3.93 -0.04 0.28
S6 -0.13 -1.52 -0.16
C7 1.29 -0.52 -0.16
C8 2.54 -0.99 -0.18
S9 3.86 0.19 -0.24
C10 4.60 -0.27 1.34
O11 3.26 1.53 -0.04
H12 -0.83 2.43 -0.31
H13 -1.02 2.53 -2.14
H14 -1.60 0.15 -2.22
H15 -1.27 0.35 0.83
H16 -2.69 -1.70 0.87
H17 -2.93 -1.57 -0.86
H18 -3.80 0.52 1.20
H19 -4.03 0.67 -0.53
H20 -4.87 -0.60 0.36
H21 1.14 0.56 -0.14
H22 2.81 -2.03 -0.24
H23 5.48 0.36 1.47
H24 3.87 -0.09 2.12
H25 4.89 -1.32 1.30

Bonds of each atom but hydrogen, with their lengths:
C1: C2 1.33, H12 1.08, H13 1.08
C2: C1 1.33, C3 1.50, H14 1.08
C3: C2 1.50, C4 1.53, S6 1.83, H15 1.09
C4: C3 1.53, C5 1.52, H16 1.09, H17 1.09
C5: C4 1.52, H18 1.08, H19 1.08, H20 1.10
S6: C3 1.83, C7 1.74
C7: S6 1.74, C8 1.34, H21 1.09
C8: C7 1.34, S9 1.77, H22 1.08
S9: C8 1.77, C10 1.80, O11 1.48
C10: S9 1.80, H23 1.09, H24 1.08, H25 1.09
O11: S9 1.48

Double bonds: C1=C2, C7=C8, S9=O11

SMILES: C=C[C@@H](CC)S/C=C/[S@](C)=O


atom x y z
O1 -0.73 -1.66 -4.14
N2 -0.05 -0.69 -3.87
O3 0.90 -0.31 -4.54
C4 -0.38 0.07 -2.66
C5 0.38 1.19 -2.34
C6 0.06 1.88 -1.18
C7 -0.98 1.47 -0.36
C8 -1.34 2.24 0.88
O9 -1.55 1.42 2.02
C10 -0.37 1.08 2.70
O11 0.45 0.20 2.00
C12 -0.07 -1.12 1.97
C13 0.85 -2.01 1.18
C14 1.58 -1.48 -0.02
C15 2.34 -1.81 1.23
C16 -1.74 0.35 -0.72
C17 -1.44 -0.36 -1.87
H18 1.19 1.48 -2.98
H19 0.65 2.75 -0.91
H20 -0.55 2.98 1.09
H21 -2.27 2.78 0.73
H22 0.23 1.98 2.87
H23 -0.70 0.65 3.64
H24 -1.06 -1.12 1.51
H25 -0.17 -1.49 2.99
H26 0.51 -3.03 1.12
H27 1.69 -2.13 -0.87
H28 1.45 -0.43 -0.25
H29 2.70 -0.98 1.81
H30 2.96 -2.69 1.23
H31 -2.55 0.04 -0.09
H32 -2.00 -1.24 -2.16

Bonds of each atom but hydrogen, with their lengths:
O1: N2 1.21
N2: O1 1.21, O3 1.22, C4 1.47
O3: N2 1.22
C4: N2 1.47, C5 1.39, C17 1.39
C5: C4 1.39, C6 1.39, H18 1.07
C6: C5 1.39, C7 1.39, H19 1.09
C7: C6 1.39, C8 1.50, C16 1.40
C8: C7 1.50, O9 1.42, H20 1.10, H21 1.09
O9: C8 1.42, C10 1.40
C10: O9 1.40, O11 1.39, H22 1.09, H23 1.09
O11: C10 1.39, C12 1.42
C12: O11 1.42, C13 1.50, H24 1.09, H25 1.09
C13: C12 1.50, C14 1.50, C15 1.50, H26 1.08
C14: C13 1.50, C15 1.50, H27 1.08, H28 1.08
C15: C13 1.50, C14 1.50, H29 1.07, H30 1.08
C16: C7 1.40, C17 1.38, H31 1.07
C17: C4 1.39, C16 1.38, H32 1.08

Double bond: O1=N2
Aromatic bonds: C4:C5, C4:C17, C5:C6, C6:C7, C7:C16, C16:C17

SMILES: O=[N+]([O-])c1ccc(COCOCC2CC2)cc1